Computed conformers of C=C/C=C/COCC=C (isolated molecules, atoms numbered as in the SMILES, hydrogens last, ±0.1 kcal/mol):

conformer: shape | ΔE (kcal/mol)
1: C1-C2-C3-C4 -179°; C3-C4-C5-O6 -121°; C4-C5-O6-C7 68°; C5-O6-C7-C8 68°; O6-C7-C8-C9 -125° | 0.00
2: C1-C2-C3-C4 180°; C3-C4-C5-O6 0°; C4-C5-O6-C7 180°; C5-O6-C7-C8 180°; O6-C7-C8-C9 0° | 0.60